**Calculated geometry of O=S(=O)(O)OCc1ccc(F)cc1, C7H7FO4S (gas phase, Å, at the energy minimum)**

20
O=S(=O)(O)OCc1ccc(F)cc1 C7H7FO4S
C -0.7608 -1.3994 -0.2527
C -0.5808 0.6167 1.0518
C -2.0851 -1.1059 -0.5435
H 0.4426 1.2468 -1.2022
H 1.8398 -0.2390 1.6168
C -1.9094 0.9257 0.7720
C -2.6328 0.0554 -0.0223
H 1.5982 -1.9004 1.0283
S 2.4724 0.8370 -0.8692
H -2.3793 1.8174 1.1584
O 3.5699 0.8122 -1.7460
O 2.3953 1.7068 0.2519
H -2.6907 -1.7538 -1.1586
H 0.0105 1.2881 1.6596
C 1.4456 -0.8484 0.8080
O 2.2765 -0.6404 -0.3691
F -3.9102 0.3438 -0.2989
O 1.2069 1.0777 -1.7723
H -0.3109 -2.2965 -0.6561
C 0.0022 -0.5438 0.5441

Rotational constants (GHz): 1.721, 0.400, 0.388